Reaction enthalpies from bond strengths, computed (isolated molecules, 298.15 K, bond dissociation enthalpies in kJ/mol, ±2 kJ/mol)

O=C1CC(B(O)O)CO1 + water, O → O=C1OCC(B(O)O)C1O + hydrogen, [H][H]
Broken: C-H in O=C1CC(B(O)O)CO1 392, O-H in water, O 496
Formed: C-O in O=C1OCC(B(O)O)C1O 383, H-H in hydrogen, [H][H] 435
ΔH = 888 - 818 = 70 kJ/mol

O=C1CC(Br)CO1 + chlorine, ClCl → O=C1CC(Br)C(Cl)O1 + hydrogen chloride, Cl
Broken: C-H in O=C1CC(Br)CO1 390, Cl-Cl in chlorine, ClCl 242
Formed: C-Cl in O=C1CC(Br)C(Cl)O1 331, H-Cl in hydrogen chloride, Cl 431
ΔH = 632 - 762 = -130 kJ/mol

O=C1CC(C2CO2)CO1 + methane, C → methyloxirane, CC1CO1 + O=C1CCCO1
Broken: C-C in O=C1CC(C2CO2)CO1 397, C-H in methane, C 438
Formed: C-C in methyloxirane, CC1CO1 405, C-H in O=C1CCCO1 413
ΔH = 835 - 818 = 17 kJ/mol

O=C1CC(CF)CO1 + hydrogen, [H][H] → fluoromethane, CF + O=C1CCCO1
Broken: C-C in O=C1CC(CF)CO1 377, H-H in hydrogen, [H][H] 435
Formed: C-H in fluoromethane, CF 423, C-H in O=C1CCCO1 413
ΔH = 812 - 836 = -24 kJ/mol